# Bonds broken and formed, calculated (isolated molecules, 298.15 K, bond dissociation enthalpies in kJ/mol, ±2 kJ/mol)

Cc1cscc1[N+](=O)[O-] + ammonia, N → methylamine, CN + O=[N+]([O-])c1ccsc1: ΔH 58 kJ/mol
  broken: C-C in Cc1cscc1[N+](=O)[O-] 455, N-H in ammonia, N 449
  formed: C-N in methylamine, CN 352, C-H in O=[N+]([O-])c1ccsc1 494

FC(F)(F)c1ccsc1 + hydrogen peroxide, OO → OC(F)(F)F + Oc1ccsc1: ΔH -261 kJ/mol
  broken: C-C in FC(F)(F)c1ccsc1 473, O-O in hydrogen peroxide, OO 210
  formed: C-O in OC(F)(F)F 480, C-O in Oc1ccsc1 464